Reaction energies (computed, isolated molecules, 298.15 K, ±0.03 eV):

reaction	type	ΔH (eV)
OCc1cnc(F)cn1 + chlorine, ClCl → OCc1cnc(F)c(Cl)n1 + hydrogen chloride, Cl	chlorination of the aromatic ring	-1.195
OCc1cnc(F)cn1 + nitric acid, O[N+](=O)[O-] → O=[N+]([O-])c1nc(CO)cnc1F + water, O	nitration of the aromatic ring with nitric acid	-0.900
COc1nncs1 + nitric acid, O[N+](=O)[O-] → COc1nnc([N+](=O)[O-])s1 + water, O	nitration of the aromatic ring with nitric acid	-0.926
COc1nncs1 + chlorine, ClCl → COc1nnc(Cl)s1 + hydrogen chloride, Cl	chlorination of the aromatic ring	-1.116
CC(=O)N1CCCSC1 + chlorine, ClCl → CC(=O)N1CCCSC1Cl + hydrogen chloride, Cl	chlorination of a saturated carbon	-1.247
CC(=O)N1CCCSC1 + chlorine, ClCl → CC(=O)N1CCC(Cl)SC1 + hydrogen chloride, Cl	chlorination of a saturated carbon	-1.283
OCC#CCS + chlorine, ClCl → OC(Cl)C#CCS + hydrogen chloride, Cl	chlorination of a saturated carbon	-1.328
OCC#CCS + chlorine, ClCl → OCC#CC(S)Cl + hydrogen chloride, Cl	chlorination of a saturated carbon	-1.077
COC(=O)CC=CCl + hydrogen, [H][H] → COC(=O)CCCCl	hydrogenation of the C=C bond	-1.335
COC(=O)CC=CCl + chlorine, ClCl → COC(=O)C(Cl)C=CCl + hydrogen chloride, Cl	chlorination of a saturated carbon	-1.058
CCC1CC(Br)CO1 + chlorine, ClCl → CC(Cl)C1CC(Br)CO1 + hydrogen chloride, Cl	chlorination of a saturated carbon	-1.374
CCC1CC(Br)CO1 → CCC1CC=CO1 + hydrogen bromide, Br	loss of hydrogen bromide	0.562